**Deprotonation enthalpies of C#CC=C(O)CCCl (calculated, isolated molecules, 298.15 K, from a machine-learned potential, ±0.5 kcal/mol)**

ion formed	atom	deprotonation enthalpy (kcal/mol)
C#CC=C([O-])CCCl	O	339.1
[C-]#CC=C(O)CCCl	C	364.9